One bond to hydrogen stretched or pressed: calculated positions (nm) and forces (kJ/mol/nm, ±9); atoms in the order of the SMILES, hydrogens last

| molecule | bond | relaxed length (nm) | length (nm) | force on H, away from its neighbour (kJ/mol/nm) | energy above the relaxed shape (kJ/mol) |
| --- | --- | --- | --- | --- | --- |
| Cc1ccc([C@H](O)C(=O)Cc2ccco2)cc1 | C1–H19 | 0.1088 | 0.1197 | -2565 | 15.5 |

Cc1ccc([C@H](O)C(=O)Cc2ccco2)cc1

31
positions, forces
C -0.2114 -0.0384 -0.3948 -2238 75 391
C -0.1350 0.0126 -0.2759 -119 14 60
C -0.1889 0.0064 -0.1477 38 6 46
C -0.1170 0.0517 -0.0374 19 0 -41
C 0.0105 0.1047 -0.0535 -22 -16 -17
C 0.0913 0.1525 0.0651 10 -15 0
O 0.1350 0.2845 0.0483 -16 20 -5
C 0.2125 0.0613 0.0835 -35 -6 0
O 0.3239 0.1079 0.0750 32 12 1
C 0.1896 -0.0865 0.1085 28 -25 9
C 0.0888 -0.1124 0.2143 9 13 28
C -0.0308 -0.1761 0.2167 -4 2 15
C -0.0811 -0.1626 0.3502 -19 -12 14
C 0.0119 -0.0916 0.4183 -5 -15 -54
O 0.1166 -0.0600 0.3372 2 9 -12
C 0.0649 0.1122 -0.1817 14 9 48
C -0.0071 0.0667 -0.2912 -8 -14 -77
H -0.1900 0.0211 -0.4834 -92 8 5
H -0.3294 -0.0352 -0.3749 2526 -81 -437
H -0.1841 -0.1417 -0.4170 -99 -5 16
H -0.2887 -0.0332 -0.1337 -11 -1 -12
H -0.1605 0.0466 0.0615 -8 1 4
H 0.0295 0.1443 0.1552 -5 -3 5
H 0.2315 0.2811 0.0539 23 0 0
H 0.1540 -0.1313 0.0156 0 8 2
H 0.2863 -0.1303 0.1333 -29 7 -5
H -0.0775 -0.2255 0.1333 -9 -3 -9
H -0.1737 -0.2006 0.3897 19 2 -6
H 0.0190 -0.0571 0.5196 4 6 23
H 0.1631 0.1556 -0.1954 -5 -2 -5
H 0.0360 0.0737 -0.3903 -3 5 12